Computed positions (Å) and forces (eV/Å, ±0.009), distorted molecules. Atoms in the order of the SMILES, hydrogens last

C#CCC/C=N\O

Energy above the relaxed shape: 0.377 eV

atom x y z Fx Fy Fz
C1 -0.734 -2.796 0.613 0.000 0.065 0.026
C2 -0.689 -1.636 0.938 -0.001 -0.074 -0.038
C3 -0.603 -0.220 1.293 -0.118 -0.032 -0.241
C4 0.344 0.552 0.374 1.018 0.551 1.174
C5 -0.031 0.602 -1.019 -5.179 -4.210 -0.683
N6 0.391 1.222 -2.001 1.361 1.407 -0.989
O7 1.468 1.996 -1.533 0.709 0.738 -0.518
H8 -0.780 -3.820 0.336 -0.001 0.010 0.002
H9 -1.601 0.219 1.249 0.002 0.000 -0.006
H10 -0.264 -0.130 2.324 0.042 0.031 -0.035
H11 1.348 0.127 0.428 0.065 0.030 0.174
H12 0.429 1.586 0.709 0.118 0.018 0.255
H13 -0.942 -0.092 -1.351 1.875 1.390 0.821
H14 1.747 2.453 -2.328 0.109 0.076 0.060

COC(=O)OCc1ccc(F)cc1

Energy above the relaxed shape: 1.460 eV

atom x y z Fx Fy Fz
C1 -1.140 -1.625 3.502 0.019 0.014 -0.002
O2 -1.091 -0.338 2.876 0.017 -0.008 -0.003
C3 -0.053 -0.178 2.060 -0.026 0.018 0.000
O4 0.793 -1.002 1.828 0.005 -0.001 0.002
O5 -0.113 1.055 1.557 -0.011 -0.014 -0.009
C6 0.911 1.357 0.585 0.121 -0.102 0.069
C7 0.547 0.846 -0.776 0.370 0.143 0.884
C8 1.104 -0.333 -1.269 0.015 0.028 0.046
C9 0.755 -0.810 -2.527 0.473 -0.801 -0.183
C10 -0.160 -0.092 -3.273 2.874 -4.513 -0.548
F11 -0.503 -0.546 -4.489 -0.256 0.598 0.302
C12 -0.593 0.974 -2.692 -8.057 5.777 -7.269
C13 -0.372 1.545 -1.559 2.177 0.789 4.989
H14 -2.021 -1.604 4.130 -0.011 -0.004 0.006
H15 -1.220 -2.407 2.752 -0.001 -0.003 -0.002
H16 -0.246 -1.788 4.099 -0.008 -0.002 -0.005
H17 0.965 2.441 0.595 -0.001 0.015 -0.011
H18 1.855 0.937 0.924 -0.002 0.020 0.020
H19 1.802 -0.885 -0.657 -0.013 0.007 -0.005
H20 1.177 -1.720 -2.927 0.079 -0.048 0.088
H21 -1.445 1.608 -3.436 2.359 -1.811 1.984
H22 -0.809 2.459 -1.181 -0.122 -0.102 -0.353

Cc1ccc(CBS)cc1

Energy above the relaxed shape: 0.675 eV

atom x y z Fx Fy Fz
C1 1.171 -0.426 3.244 -0.025 -0.036 0.000
C2 0.840 -0.320 1.782 -0.112 -0.023 -0.420
C3 0.484 -1.447 1.044 -0.706 -1.177 -2.062
C4 0.117 -1.456 -0.367 2.789 9.145 5.749
C5 0.168 -0.119 -0.955 -0.393 -2.359 -0.131
C6 -0.233 0.009 -2.408 0.010 0.203 -0.105
B7 -1.750 0.418 -2.413 0.034 0.003 -0.020
S8 -2.186 2.080 -2.880 -0.013 0.015 0.003
C9 0.520 1.012 -0.218 -0.053 -0.478 0.126
C10 0.855 0.911 1.127 0.012 0.012 0.027
H11 0.269 -0.354 3.854 0.012 -0.004 -0.012
H12 1.647 -1.378 3.470 0.000 -0.007 0.005
H13 1.842 0.373 3.553 -0.002 -0.002 -0.020
H14 0.473 -2.417 1.526 0.068 0.016 0.239
H15 -0.119 -2.242 -0.853 -1.589 -5.300 -3.278
H16 0.403 0.741 -2.908 -0.009 0.022 -0.053
H17 -0.099 -0.952 -2.907 0.005 0.017 -0.003
H18 -2.598 -0.338 -2.069 -0.015 -0.005 0.010
H19 -3.504 2.015 -2.659 0.000 -0.004 -0.002
H20 0.535 1.980 -0.702 -0.017 -0.041 -0.053
H21 1.133 1.802 1.676 0.004 0.002 0.001

CC(=N)CNC(C)=O

Energy above the relaxed shape: 0.512 eV

atom x y z Fx Fy Fz
C1 -0.496 -0.637 2.856 -0.012 -0.029 0.023
C2 -0.271 -0.825 1.385 0.183 0.133 0.055
N3 -0.231 -1.941 0.774 0.009 -0.011 -0.026
C4 -0.076 0.439 0.595 2.526 1.523 1.017
N5 0.137 0.146 -0.793 -0.008 0.115 0.315
C6 0.334 1.138 -1.690 -0.008 0.082 -0.065
C7 0.545 0.702 -3.118 0.000 -0.007 -0.014
O8 0.341 2.314 -1.360 0.005 -0.017 -0.007
H9 -1.370 -0.010 3.027 -0.004 0.004 0.005
H10 0.358 -0.131 3.306 0.000 0.007 -0.013
H11 -0.641 -1.593 3.353 -0.013 0.010 -0.006
H12 -0.376 -2.714 1.419 -0.015 0.006 -0.004
H13 -0.947 1.087 0.726 0.227 0.132 0.066
H14 0.941 1.107 1.089 -2.950 -1.918 -1.387
H15 0.122 -0.827 -1.052 0.054 -0.027 0.023
H16 -0.224 1.157 -3.738 0.001 0.001 0.012
H17 0.514 -0.378 -3.241 0.003 -0.002 -0.001
H18 1.508 1.077 -3.455 0.001 -0.003 0.003